# Vibrations, calculated (isolated molecules, harmonic)

## C[C@H](C#CN1CO[C@H]2COCCCN[C@@H]2C1)c1cnns1, C14H20N4O2S

Frequencies (harmonic, cm-1): 7, 15, 20, 39, 60, 104, 120, 133, 156, 183, 200, 221, 226, 246, 268, 276, 288, 330, 339, 353, 375, 402, 421, 459, 469, 481, 498, 517, 566, 573, 582, 594, 613, 643, 662, 671, 753, 795, 818, 853, 865, 887, 899, 907, 924, 960, 977, 992, 1010, 1036, 1073, 1081, 1085, 1087, 1099, 1127, 1131, 1151, 1174, 1179, 1183, 1202, 1217, 1228, 1236, 1259, 1263, 1275, 1282, 1296, 1308, 1318, 1318, 1333, 1346, 1355, 1363, 1384, 1394, 1401, 1408, 1410, 1413, 1424, 1429, 1436, 1466, 1492, 1497, 1501, 1502, 1505, 1515, 1517, 1522, 1529, 2315, 2931, 2963, 2984, 2998, 3002, 3012, 3027, 3037, 3044, 3047, 3066, 3071, 3091, 3096, 3106, 3133, 3136, 3137, 3233, 3561
Zero-point energy: 9.267 eV
Entropy at 298.15 K (vibrations below 60 cm^-1 counted as 60): 602.4 J/(mol K)
Rotational constants (GHz): 0.630, 0.113, 0.101

## C[C@H](C#CN1CO[C@@H]2COCCCN[C@@H]2C1)c1cnns1, C14H20N4O2S

Frequencies (harmonic, cm-1): 4, 16, 21, 38, 56, 91, 101, 137, 161, 170, 192, 217, 220, 236, 263, 273, 304, 332, 341, 344, 382, 411, 431, 460, 466, 506, 525, 542, 568, 586, 599, 608, 640, 654, 662, 694, 755, 777, 806, 853, 864, 881, 889, 899, 916, 964, 966, 991, 1017, 1020, 1050, 1075, 1078, 1086, 1090, 1124, 1129, 1140, 1148, 1173, 1183, 1204, 1215, 1223, 1246, 1260, 1265, 1269, 1281, 1294, 1296, 1303, 1317, 1322, 1353, 1355, 1372, 1378, 1386, 1398, 1400, 1408, 1410, 1418, 1429, 1436, 1482, 1486, 1490, 1496, 1502, 1510, 1514, 1517, 1527, 1529, 2316, 2937, 2966, 2983, 3000, 3027, 3032, 3036, 3045, 3046, 3066, 3076, 3087, 3094, 3102, 3131, 3133, 3137, 3138, 3234, 3557
Zero-point energy: 9.271 eV
Entropy at 298.15 K (vibrations below 60 cm^-1 counted as 60): 603.9 J/(mol K)
Rotational constants (GHz): 0.886, 0.099, 0.093

## C[C@H](C#CSc1ccnnn1)c1cccnc1CO, C13H12N4OS

Frequencies (harmonic, cm-1): 18, 34, 38, 75, 82, 105, 137, 156, 164, 181, 222, 246, 263, 276, 304, 308, 339, 351, 412, 431, 459, 486, 491, 504, 530, 573, 606, 629, 672, 683, 734, 756, 786, 791, 823, 853, 866, 954, 966, 970, 995, 1007, 1017, 1018, 1035, 1074, 1078, 1091, 1104, 1127, 1141, 1146, 1187, 1203, 1228, 1249, 1271, 1296, 1298, 1334, 1348, 1354, 1390, 1416, 1455, 1486, 1492, 1502, 1508, 1526, 1566, 1575, 1625, 1636, 2239, 2996, 3038, 3052, 3110, 3132, 3144, 3177, 3185, 3209, 3214, 3259, 3717
Zero-point energy: 6.356 eV
Entropy at 298.15 K (vibrations below 60 cm^-1 counted as 60): 560.2 J/(mol K)
Rotational constants (GHz): 0.574, 0.210, 0.176

## C[C@@H](C#Cc1cc[nH]n1)[C@H](C)c1ccn[nH]1, C12H14N4

Frequencies (harmonic, cm-1): 12, 27, 48, 68, 88, 121, 156, 186, 219, 232, 266, 277, 292, 359, 406, 437, 502, 533, 537, 545, 612, 623, 651, 659, 699, 710, 748, 771, 800, 823, 871, 886, 914, 935, 947, 983, 1000, 1020, 1035, 1063, 1073, 1093, 1100, 1110, 1136, 1148, 1159, 1214, 1234, 1281, 1292, 1311, 1322, 1361, 1367, 1378, 1392, 1412, 1418, 1455, 1487, 1496, 1499, 1500, 1505, 1507, 1519, 1558, 1604, 2309, 3030, 3038, 3044, 3049, 3119, 3127, 3132, 3134, 3250, 3269, 3271, 3288, 3609, 3682
Zero-point energy: 6.716 eV
Entropy at 298.15 K (vibrations below 60 cm^-1 counted as 60): 513.4 J/(mol K)
Rotational constants (GHz): 0.915, 0.316, 0.256